Tautomeric equilibria (calculated, isolated molecules, 298.15 K, from a machine-learned potential, ±3 kJ/mol)

tautomer A: tautomer B; ΔH (A to B) (kJ/mol); ΔG (A to B) (kJ/mol)
CN(C)CNC(=O)c1cccc(C(C)(C)C)c1: CN(C)CN=C(O)c1cccc(C(C)(C)C)c1; 36.4; 38.3
CN(C)CNC(=O)c1cccc(C(F)(F)F)c1: CN(C)CN=C(O)c1cccc(C(F)(F)F)c1; 32.7; 34.8
CN(C)CNC(=O)c1cccc(C(N)=O)c1: CN(C)CNC(=O)c1cccc(C(=N)O)c1; 52.6; 52.9
CN(C)CNC(=O)c1cccc(C(N)=O)c1: CN(C)CN=C(O)c1cccc(C(=N)O)c1; 82.8; 86.2
CN(C)CNC(=O)c1cccc(C(N)=O)c1: CN(C)CN=C(O)c1cccc(C(N)=O)c1; 34.3; 36.1
CN(C)CNC(=O)c1cccc(C=O)c1: CN(C)CN=C(O)c1cccc(C=O)c1; 33.3; 35.4
CN(C)CNC(=O)c1cccc(CO)c1: CN(C)CN=C(O)c1cccc(CO)c1; 35.3; 37.5
CN(C)CNC(=O)c1cccc(Cl)c1: CN(C)CN=C(O)c1cccc(Cl)c1; 33.4; 35.7
CN(C)CNC(=O)c1cccc(F)c1: CN(C)CN=C(O)c1cccc(F)c1; 33.6; 36.0
CN(C)CNC(=O)c1cccc(N)c1: CN(C)CN=C(O)c1cccc(N)c1; 38.0; 40.0
CN(C)CNC(=O)c1cccc(O)c1: CN(C)CN=C(O)C1=CC=CC(=O)C1; 112.2; 110.7
CN(C)CNC(=O)c1cccc(O)c1: CN(C)CN=C(O)c1cccc(O)c1; 35.8; 37.8
CN(C)CNC(=O)c1cccc(O)c1: CN(C)CNC(=O)C1=CC=CC(=O)C1; 76.5; 72.6
CN(C)CNC(=O)c1cccc(S(C)(=O)=O)c1: CN(C)CN=C(O)c1cccc(S(C)(=O)=O)c1; 33.8; 36.1
CN(C)CNC(=O)c1cccc([N+](=O)[O-])c1: CN(C)CN=C(O)c1cccc([N+](=O)[O-])c1; 32.8; 35.1
CN(C)c1cccc(C(=O)NCC#N)c1: CN(C)c1cccc(C(O)=NCC#N)c1; 49.9; 52.1